## Conformers (computed, isolated molecules, atoms numbered as in the SMILES, hydrogens last, machine-learned potential, ±0.004 eV)

### O=C(CCO)/N=C\CCO

conformer	shape	relative energy (eV)
1	O1-C2-C3-C4 39°; C2-C3-C4-O5 69°; C3-C4-O5-H15 -171°; O1-C2-N6-C7 -81°; N6-C7-C8-C9 -107°; hydrogen bond O10-H···O5 1.92 Å	0.000
2	O1-C2-C3-C4 -10°; C2-C3-C4-O5 66°; C3-C4-O5-H15 -65°; O1-C2-N6-C7 63°; N6-C7-C8-C9 -105°; hydrogen bond O5-H···O1 2.17 Å; hydrogen bond O10-H···O1 1.98 Å	0.026
3	O1-C2-C3-C4 71°; C2-C3-C4-O5 69°; C3-C4-O5-H15 66°; O1-C2-N6-C7 -63°; N6-C7-C8-C9 -126°; hydrogen bond O10-H···O5 1.96 Å	0.107
4	O1-C2-C3-C4 1°; C2-C3-C4-O5 61°; C3-C4-O5-H15 -68°; O1-C2-N6-C7 -83°; N6-C7-C8-C9 -119°; hydrogen bond O5-H···O1 2.16 Å	0.124
5	O1-C2-C3-C4 152°; C2-C3-C4-O5 -64°; C3-C4-O5-H15 -69°; O1-C2-N6-C7 -54°; N6-C7-C8-C9 -59°; hydrogen bond O10-H···O5 1.91 Å	0.139

### O=C(CCO)/N=C/CO

conformer	shape	relative energy (eV)
1	O1-C2-C3-C4 0°; C2-C3-C4-O5 62°; C3-C4-O5-H14 -69°; O1-C2-N6-C7 -48°; N6-C7-C8-O9 -1°; hydrogen bond O5-H···O1 2.21 Å; hydrogen bond O9-H···N6 2.08 Å	0.000
2	O1-C2-C3-C4 -128°; C2-C3-C4-O5 51°; C3-C4-O5-H14 64°; O1-C2-N6-C7 60°; N6-C7-C8-O9 0°; hydrogen bond O9-H···N6 2.07 Å	0.074
3	O1-C2-C3-C4 137°; C2-C3-C4-O5 -56°; C3-C4-O5-H14 -180°; O1-C2-N6-C7 -57°; N6-C7-C8-O9 0°; hydrogen bond O9-H···N6 2.06 Å	0.085
4	O1-C2-C3-C4 -27°; C2-C3-C4-O5 -71°; C3-C4-O5-H14 161°; O1-C2-N6-C7 49°; N6-C7-C8-O9 1°; hydrogen bond O9-H···N6 2.07 Å	0.091
5	O1-C2-C3-C4 5°; C2-C3-C4-O5 179°; C3-C4-O5-H14 179°; O1-C2-N6-C7 -44°; N6-C7-C8-O9 -1°; hydrogen bond O9-H···N6 2.07 Å	0.106

### O=C(CCO)/N=C\CO

conformer	shape	relative energy (eV)
1	O1-C2-C3-C4 127°; C2-C3-C4-O5 -69°; C3-C4-O5-H14 63°; O1-C2-N6-C7 -67°; N6-C7-C8-O9 -8°; hydrogen bond O5-H···O9 1.93 Å; hydrogen bond O9-H···O1 2.09 Å	0.000
2	O1-C2-C3-C4 -11°; C2-C3-C4-O5 65°; C3-C4-O5-H14 -65°; O1-C2-N6-C7 58°; N6-C7-C8-O9 -84°; hydrogen bond O5-H···O1 2.16 Å; hydrogen bond O9-H···O1 2.08 Å	0.074
3	O1-C2-C3-C4 -52°; C2-C3-C4-O5 -68°; C3-C4-O5-H14 169°; O1-C2-N6-C7 79°; N6-C7-C8-O9 95°; hydrogen bond O9-H···O5 1.95 Å	0.102
4	O1-C2-C3-C4 -42°; C2-C3-C4-O5 -66°; C3-C4-O5-H14 168°; O1-C2-N6-C7 63°; N6-C7-C8-O9 -83°; hydrogen bond O9-H···O1 2.08 Å	0.119
5	O1-C2-C3-C4 149°; C2-C3-C4-O5 -63°; C3-C4-O5-H14 -152°; O1-C2-N6-C7 -73°; N6-C7-C8-O9 -110°; hydrogen bond O9-H···O5 1.97 Å	0.119

### O=C(CCO)/N=C/Cl

conformer	shape	relative energy (eV)
1	O1-C2-C3-C4 1°; C2-C3-C4-O5 -62°; C3-C4-O5-H13 69°; O1-C2-N6-C7 52°; hydrogen bond O5-H···O1 2.22 Å	0.000
2	O1-C2-C3-C4 127°; C2-C3-C4-O5 75°; C3-C4-O5-H13 -59°; O1-C2-N6-C7 43°; hydrogen bond O5-H···N6 2.11 Å	0.050
3	O1-C2-C3-C4 139°; C2-C3-C4-O5 -56°; C3-C4-O5-H13 180°; O1-C2-N6-C7 -63°	0.062
4	O1-C2-C3-C4 29°; C2-C3-C4-O5 70°; C3-C4-O5-H13 -164°; O1-C2-N6-C7 -56°	0.083
5	O1-C2-C3-C4 -5°; C2-C3-C4-O5 -180°; C3-C4-O5-H13 -178°; O1-C2-N6-C7 47°	0.104

### O=C(CCO)/N=C/O

conformer	shape	relative energy (eV)
1	O1-C2-C3-C4 0°; C2-C3-C4-O5 61°; C3-C4-O5-H13 -68°; O1-C2-N6-C7 -33°; N6-C7-O8-H15 -1°; hydrogen bond O5-H···O1 2.18 Å	0.000
2	O1-C2-C3-C4 129°; C2-C3-C4-O5 73°; C3-C4-O5-H13 -53°; O1-C2-N6-C7 28°; N6-C7-O8-H15 2°; hydrogen bond O5-H···N6 2.05 Å	0.060
3	O1-C2-C3-C4 -25°; C2-C3-C4-O5 -72°; C3-C4-O5-H13 155°; O1-C2-N6-C7 36°; N6-C7-O8-H15 2°	0.112
4	O1-C2-C3-C4 -1°; C2-C3-C4-O5 179°; C3-C4-O5-H13 179°; O1-C2-N6-C7 1°; N6-C7-O8-H15 0°	0.125

### O=C(CCO)/N=C\O

conformer	shape	relative energy (eV)
1	O1-C2-C3-C4 -5°; C2-C3-C4-O5 64°; C3-C4-O5-H13 -68°; O1-C2-N6-C7 0°; N6-C7-O8-H15 0°; hydrogen bond O5-H···O1 2.19 Å; hydrogen bond O8-H···O1 1.65 Å	0.000
2	O1-C2-C3-C4 -142°; C2-C3-C4-O5 -73°; C3-C4-O5-H13 55°; O1-C2-N6-C7 -2°; N6-C7-O8-H15 1°; hydrogen bond O5-H···N6 2.05 Å; hydrogen bond O8-H···O1 1.62 Å	0.001
3	O1-C2-C3-C4 0°; C2-C3-C4-O5 180°; C3-C4-O5-H13 179°; O1-C2-N6-C7 0°; N6-C7-O8-H15 0°; hydrogen bond O8-H···O1 1.64 Å	0.098
4	O1-C2-C3-C4 24°; C2-C3-C4-O5 71°; C3-C4-O5-H13 -161°; O1-C2-N6-C7 -3°; N6-C7-O8-H15 1°; hydrogen bond O8-H···O1 1.63 Å	0.102
5	O1-C2-C3-C4 2°; C2-C3-C4-O5 -176°; C3-C4-O5-H13 -69°; O1-C2-N6-C7 0°; N6-C7-O8-H15 0°; hydrogen bond O8-H···O1 1.64 Å	0.122